## Calculated tautomers (gas phase, 298.15 K, from a machine-learned potential, ±0.7 kcal/mol)

tautomer A,tautomer B,ΔH (A to B) (kcal/mol),ΔG (A to B) (kcal/mol)
ON=C(COC(F)(F)F)c1ccc(Cl)cc1,O=NC(COC(F)(F)F)c1ccc(Cl)cc1,16.3,15.7